Calculated geometry (gas phase, Å, at the energy minimum)

27
C11H12FNO2
H -0.5224 -2.3201 -1.0898
N -1.8694 -0.6837 2.0496
C 1.4180 1.8287 0.4537
H 0.3703 -3.6088 -0.2547
C 0.9283 0.3107 -1.8171
H -2.8602 0.9495 2.6216
O -1.3528 -1.2120 0.8304
O 0.1601 -2.3502 2.0872
H -1.3800 1.2140 0.0623
C 0.7317 1.6869 -1.8467
C 1.3747 -0.3229 -0.6567
H 0.8226 3.5200 -0.7291
H 1.6113 2.4140 1.3417
H 0.7393 -0.2789 -2.7058
H 1.9148 -2.1819 -1.5689
H 0.3918 2.1636 -2.7554
C -0.3094 -2.0734 1.0245
F -2.9358 2.3848 0.5943
C 0.2081 -2.5339 -0.3123
H 1.9553 -0.0291 1.3872
C 1.5363 -1.8189 -0.6133
C -2.3934 1.1207 0.4508
C -2.3902 0.4477 1.7852
C 0.9759 2.4505 -0.7089
C 1.6155 0.4512 0.4784
H -2.9987 0.5638 -0.2639
H 2.2583 -2.0923 0.1556

Structure: O=C(CCc1ccccc1)O/N=C\CF

25
C10H11NO3
C 0.9780 0.7256 0.4761
C 0.3212 -0.5212 2.4476
H 1.8841 -1.1558 -1.3779
N -1.8302 -1.1961 -2.1151
C 1.8933 0.9082 -0.7048
H 2.2996 0.0210 -2.6392
H -1.4599 0.1515 3.4436
H 0.5040 -1.3271 3.1444
H -1.2375 -1.3511 0.2464
C 1.1921 -0.3144 1.3836
H 1.7289 1.8884 -1.1509
O -0.4672 -1.1390 -1.6758
H -3.6091 -1.5867 -1.2641
O -2.1814 -1.5601 0.1803
H -1.8617 1.9950 1.8417
C -2.5529 -1.4461 -1.0914
H 2.9344 0.8598 -0.3845
H 2.0498 -0.9638 1.2583
C -0.1318 1.5499 0.6540
C -1.0048 1.3476 1.7197
C 0.2306 -0.1124 -2.2417
O -0.2448 0.7321 -2.9407
C 1.6624 -0.1683 -1.7773
H -0.3160 2.3501 -0.0510
C -0.7808 0.3127 2.6189

Structure: O=C(CCc1ccccc1)O/N=C\O